# Interaction energies (calculated, isolated molecules, molecules kept rigid in the shapes that they have in contact, zero with the same shapes far apart, ±0.1 kcal/mol)

## BrCC1CCC1 and C=C, Br···C

| distance (Å) | energy (kcal/mol) |
| --- | --- |
| 3.65 | -1.2 |
| 3.85 | -2.2 |
| 4.05 | -2.4 |
| 4.25 | -2.3 |
| 4.45 | -2.0 |
| 4.75 | -1.6 |
| 5.05 | -1.2 |
| 5.55 | -0.7 |
| 6.05 | -0.4 |
| 7.05 | -0.2 |
| 8.05 | -0.1 |
| 10.05 | 0.0 |

## O=CBCO and C#C, B···C

| distance (Å) | energy (kcal/mol) |
| --- | --- |
| 1.56 | -5.9 |
| 1.76 | -20.8 |
| 1.96 | -23.9 |
| 2.16 | -22.3 |
| 2.36 | -19.0 |
| 2.66 | -13.6 |
| 2.96 | -9.2 |
| 3.46 | -4.5 |
| 3.96 | -2.1 |
| 4.96 | -0.5 |
| 5.96 | -0.1 |
| 7.96 | 0.0 |

## N#C/C=C/C=O and N#Cc1ccccc1, C···N

| distance (Å) | energy (kcal/mol) |
| --- | --- |
| 2.79 | -3.8 |
| 2.99 | -6.6 |
| 3.19 | -7.2 |
| 3.39 | -6.8 |
| 3.59 | -6.1 |
| 3.89 | -4.9 |
| 4.19 | -3.9 |
| 4.69 | -2.7 |
| 5.19 | -1.9 |
| 6.19 | -1.0 |
| 7.19 | -0.7 |
| 9.19 | -0.3 |

## CC(C)[C@@H]1CO1 and OC=O, O···H

| distance (Å) | energy (kcal/mol) |
| --- | --- |
| 1.30 | -2.3 |
| 1.50 | -10.4 |
| 1.70 | -12.1 |
| 1.90 | -11.3 |
| 2.10 | -9.6 |
| 2.40 | -7.1 |
| 2.70 | -5.1 |
| 3.20 | -3.0 |
| 3.70 | -1.8 |
| 4.70 | -0.8 |
| 5.70 | -0.4 |
| 7.70 | -0.2 |

## C[S@@](=O)/C=C/P and CN, S···N

| distance (Å) | energy (kcal/mol) |
| --- | --- |
| 3.22 | -4.1 |
| 3.42 | -7.0 |
| 3.62 | -7.7 |
| 3.82 | -7.3 |
| 4.02 | -6.5 |
| 4.32 | -5.1 |
| 4.62 | -3.9 |
| 5.12 | -2.5 |
| 5.62 | -1.6 |
| 6.62 | -0.7 |
| 7.62 | -0.4 |
| 9.62 | -0.1 |

## C=C and S=C=S, C···S

| distance (Å) | energy (kcal/mol) |
| --- | --- |
| 3.51 | -0.8 |
| 3.71 | -1.4 |
| 3.91 | -1.5 |
| 4.11 | -1.4 |
| 4.31 | -1.2 |
| 4.61 | -0.9 |
| 4.91 | -0.7 |
| 5.41 | -0.4 |
| 5.91 | -0.2 |
| 6.91 | -0.1 |
| 7.91 | 0.0 |
| 9.91 | 0.0 |